# Tautomers (calculated, gas phase, 298.15 K, ±0.4 kcal/mol)

tautomer A: tautomer B; ΔH (A to B) (kcal/mol); ΔG (A to B) (kcal/mol); B at equilibrium (%)
OCc1c[nH]c(=S)cn1: OCc1cnc(S)cn1; -2.8; -3.2; >99
O=c1cnc(Br)c[nH]1: Oc1cnc(Br)cn1; -3.6; -3.4; >99
O=c1cnc(Cl)c[nH]1: Oc1cnc(Cl)cn1; -3.7; -3.5; >99